Effects of one substituent (computed, isolated molecules, 298.15 K, machine-learned potential, ±2 kJ/mol)

**Bond dissociation enthalpy**

| substituent | molecule | product | bond dissociation enthalpy (kJ/mol) |
| --- | --- | --- | --- |
| methoxy | COCSCC(C)C | [CH2]OC + CC(C)C[S] | 299.4 |
| acetamido | CC(=O)NCSCC(C)C | [CH2]NC(C)=O + CC(C)C[S] | 288.4 |
| acetyl | CC(=O)CSCC(C)C | [CH2]C(C)=O + CC(C)C[S] | 286.4 |
| nitro | CC(C)CSC[N+](=O)[O-] | CC(C)C[S] + [CH2][N+](=O)[O-] | 302.9 |
| methyl | CCSCC(C)C | [CH2]C + CC(C)C[S] | 303.4 |
| tert-butyl | CC(C)CSCC(C)(C)C | CC(C)C[S] + [CH2]C(C)(C)C | 308.0 |
| cyclopropyl | CC(C)CSCC1CC1 | CC(C)C[S] + [CH2]C1CC1 | 296.7 |
| methylthio | CSCSCC(C)C | [CH2]SC + CC(C)C[S] | 280.4 |

| substituent | molecule | product | bond dissociation enthalpy (kJ/mol) |
| --- | --- | --- | --- |
| phosphonooxy | O=C(O)CCOP(=O)(O)O | O=C(O)[CH]COP(=O)(O)O + [H] | 404.1 |
| acetamido | CC(=O)NCCC(=O)O | CC(=O)NC[CH]C(=O)O + [H] | 404.1 |
| mercapto | O=C(O)CCS | O=C(O)[CH]CS + [H] | 396.5 |
| ethyl | CCCCC(=O)O | CCC[CH]C(=O)O + [H] | 393.2 |
| 4-pyridyl | O=C(O)CCc1ccncc1 | O=C(O)[CH]Cc1ccncc1 + [H] | 395.3 |
| peroxycarboxy | O=C(O)CCC(=O)OO | O=C(O)[CH]CC(=O)OO + [H] | 402.7 |
| methyl | CCCC(=O)O | CC[CH]C(=O)O + [H] | 394.2 |
| formyl | O=CCCC(=O)O | O=CC[CH]C(=O)O + [H] | 399.5 |

**Deprotonation enthalpy**

| substituent | molecule | product | deprotonation enthalpy (kJ/mol) |
| --- | --- | --- | --- |
| benzyl | CCCNCCc1ccccc1 | CCC[N-]CCc1ccccc1 | 1605.2 |
| acetyl | CCCNCC(C)=O | CCC[N-]CC(C)=O | 1585.0 |
| hydroxymethyl | CCCNCCO | CCC[N-]CCO | 1583.6 |
| methoxycarbonyl | CCCNCC(=O)OC | CCC[N-]CC(=O)OC | 1605.9 |
| trifluoromethyl | CCCNCC(F)(F)F | CCC[N-]CC(F)(F)F | 1577.5 |
| amino | CCCNCN | CCC[N-]CN | 1612.1 |
| formyl | CCCNCC=O | CCC[N-]CC=O | 1579.3 |
| cyclopropyl | CCCNCC1CC1 | CCC[N-]CC1CC1 | 1617.8 |